## Bond dissociation enthalpy by substituent, computed (isolated molecules, 298.15 K, ±0.02 eV)

| substituent | molecule | product | bond dissociation enthalpy (eV) |
| --- | --- | --- | --- |
| amino | NCNCCc1ccccc1 | [CH2]N + [NH]CCc1ccccc1 | 3.421 |
| acetamido | CC(=O)NCNCCc1ccccc1 | [CH2]NC(C)=O + [NH]CCc1ccccc1 | 3.454 |
| isopropyl | CC(C)CNCCc1ccccc1 | [CH2]C(C)C + [NH]CCc1ccccc1 | 3.632 |
| methoxy | COCNCCc1ccccc1 | [CH2]OC + [NH]CCc1ccccc1 | 3.674 |
| fluoro | FCNCCc1ccccc1 | [CH2]F + [NH]CCc1ccccc1 | 4.027 |